Conformers, calculated (isolated molecules, atoms numbered as in the SMILES, hydrogens last, ±0.4 kJ/mol):

C=C[C@H](N/C=C/[Si](C)(C)C)Oc1ccccc1:

conformer,shape,relative energy (kJ/mol)
1,C1-C2-C3-N4 122°; C2-C3-N4-C5 172°; C3-N4-C5-C6 -11°; C5-C6-Si7-C8 -122°; C2-C3-O11-C12 -97°,0.00
2,C1-C2-C3-N4 131°; C2-C3-N4-C5 -60°; C3-N4-C5-C6 -152°; C5-C6-Si7-C8 121°; C2-C3-O11-C12 -171°,4.46
3,C1-C2-C3-N4 -110°; C2-C3-N4-C5 91°; C3-N4-C5-C6 6°; C5-C6-Si7-C8 -119°; C2-C3-O11-C12 -165°,7.57
4,C1-C2-C3-N4 -113°; C2-C3-N4-C5 103°; C3-N4-C5-C6 -8°; C5-C6-Si7-C8 -119°; C2-C3-O11-C12 -166°,7.98

C=C[C@H](N/C=C\[Si](C)(C)C)Oc1ccccc1:

conformer,shape,relative energy (kJ/mol)
1,C1-C2-C3-N4 129°; C2-C3-N4-C5 -62°; C3-N4-C5-C6 -147°; C5-C6-Si7-C8 -116°; C2-C3-O11-C12 -179°,0.00
2,C1-C2-C3-N4 128°; C2-C3-N4-C5 -63°; C3-N4-C5-C6 -144°; C5-C6-Si7-C8 -145°; C2-C3-O11-C12 -177°,1.09
3,C1-C2-C3-N4 -103°; C2-C3-N4-C5 -59°; C3-N4-C5-C6 -147°; C5-C6-Si7-C8 4°; C2-C3-O11-C12 -179°,7.50
4,C1-C2-C3-N4 -112°; C2-C3-N4-C5 173°; C3-N4-C5-C6 154°; C5-C6-Si7-C8 -60°; C2-C3-O11-C12 -81°,11.26
5,C1-C2-C3-N4 -111°; C2-C3-N4-C5 85°; C3-N4-C5-C6 -153°; C5-C6-Si7-C8 53°; C2-C3-O11-C12 -165°,12.17

C=C[C@H](N/C=C/[Si](C)(C)C)c1ccc(C#N)cc1:

conformer,shape,relative energy (kJ/mol)
1,C1-C2-C3-N4 5°; C2-C3-N4-C5 83°; C3-N4-C5-C6 -16°; C5-C6-Si7-C8 120°; C2-C3-C11-C12 -126°,0.00
2,C1-C2-C3-N4 16°; C2-C3-N4-C5 167°; C3-N4-C5-C6 14°; C5-C6-Si7-C8 -118°; C2-C3-C11-C12 -85°,0.41
3,C1-C2-C3-N4 -118°; C2-C3-N4-C5 163°; C3-N4-C5-C6 15°; C5-C6-Si7-C8 -177°; C2-C3-C11-C12 -83°,1.74
4,C1-C2-C3-N4 -120°; C2-C3-N4-C5 174°; C3-N4-C5-C6 -153°; C5-C6-Si7-C8 -125°; C2-C3-C11-C12 86°,2.78
5,C1-C2-C3-N4 3°; C2-C3-N4-C5 70°; C3-N4-C5-C6 -157°; C5-C6-Si7-C8 -121°; C2-C3-C11-C12 23°,5.43